Conformers of CCC(=O)C[C@H](O)C(=O)OC (computed, gas phase, atoms numbered as in the SMILES, hydrogens last, ±0.1 kcal/mol)

conformer	shape	ΔE (kcal/mol)
1	C1-C2-C3-O4 7°; C2-C3-C5-C6 -145°; C3-C5-C6-O7 67°; C5-C6-O7-H20 -132°; C5-C6-C8-O9 132°; hydrogen bond O7-H···O9 2.04 Å	0.00
2	C1-C2-C3-O4 -4°; C2-C3-C5-C6 171°; C3-C5-C6-O7 67°; C5-C6-O7-H20 -68°; C5-C6-C8-O9 -39°; hydrogen bond O7-H···O4 2.17 Å	0.83
3	C1-C2-C3-O4 91°; C2-C3-C5-C6 165°; C3-C5-C6-O7 67°; C5-C6-O7-H20 -66°; C5-C6-C8-O9 -38°; hydrogen bond O7-H···O4 2.15 Å	1.59
4	C1-C2-C3-O4 78°; C2-C3-C5-C6 -173°; C3-C5-C6-O7 74°; C5-C6-O7-H20 -131°; C5-C6-C8-O9 136°; hydrogen bond O7-H···O9 2.06 Å	1.70
5	C1-C2-C3-O4 -125°; C2-C3-C5-C6 171°; C3-C5-C6-O7 66°; C5-C6-O7-H20 -69°; C5-C6-C8-O9 -39°; hydrogen bond O7-H···O4 2.17 Å	2.07